Calculated bond lengths and angles (gas phase, atoms numbered as in the SMILES, hydrogens last):

NCc1ccc2ccc(F)nc2c1:

bond: length (Å)
N1-C2: 1.462
C2-C3: 1.505
C3:C4: 1.417
C4:C5: 1.369
C5:C6: 1.415
C6:C7: 1.416
C7:C8: 1.366
C8:C9: 1.412
C9-F10: 1.336
C9:N11: 1.287
N11:C12: 1.369
C12:C13: 1.413
C13:C3: 1.373
C12:C6: 1.414

angle: value (degrees)
N1-C2-C3: 110.5
C2-C3-C4: 119.3
C2-C3-C13: 121.0
C4-C3-C13: 119.7
C3-C4-C5: 120.6
C4-C5-C6: 120.5
C5-C6-C7: 123.1
C5-C6-C12: 119.1
C7-C6-C12: 117.8
C6-C7-C8: 119.6
C7-C8-C9: 116.8
C8-C9-F10: 116.4
C8-C9-N11: 126.9
F10-C9-N11: 116.7

CCCC(=O)OCOC:

bond: length (Å)
C1-C2: 1.522
C2-C3: 1.520
C3-C4: 1.506
C4=O5: 1.204
C4-O6: 1.352
O6-C7: 1.436
C7-O8: 1.378
O8-C9: 1.419

angle: value (degrees)
C1-C2-C3: 112.6
C2-C3-C4: 113.0
C3-C4-O5: 125.4
C3-C4-O6: 110.5
O5-C4-O6: 124.1
C4-O6-C7: 117.4
O6-C7-O8: 111.6
C7-O8-C9: 113.8